## Calculated enthalpies of isomers (gas phase, 298.15 K, from a machine-learned potential, ±0.2 kcal/mol)

### C4H6N2S

isomer: ΔH relative to the lowest isomer listed (kcal/mol)
- [N-]=[N+]=C/C=C\CS: 0.7
- [N-]=[N+]=C/C=C/CS: 0.0

### C4H6BF2NO3

- O=C1N[C@H](C(F)F)[C@H]1B(O)O: 0.7
- O=C1N[C@H](C(F)F)[C@@H]1B(O)O: 0.0

### C9H14N6O

- N[C@H]1NCNC[C@@H]1NC(=O)c1ccncn1: 1.2
- N[C@H]1NCNC[C@H]1NC(=O)c1ccncn1: 0.0

### C15H26BNO2S3Si

- C[Si](C)(C)c1cc(S[C@H]2CCC[C@@H]3NCS[C@H](B(O)O)[C@H]32)cs1: 8.3
- C[Si](C)(C)c1cc(S[C@H]2CCC[C@H]3NCS[C@@H](B(O)O)[C@H]32)cs1: 6.7
- C[Si](C)(C)c1cc(S[C@H]2CCC[C@H]3NCS[C@H](B(O)O)[C@H]32)cs1: 3.3
- C[Si](C)(C)c1cc(S[C@H]2CCC[C@H]3NCS[C@H](B(O)O)[C@@H]32)cs1: 0.0

### C5H4FN

- C=C(F)/C=C\C#N: 2.5
- C=C(F)/C=C/C#N: 0.0

### C14H24N4OS

- CC(C)(CC[C@H]1C[C@H]2CCOC[C@H]2CS1)c1nnn[nH]1: 3.1
- CC(C)(CC[C@H]1C[C@@H]2CCOC[C@H]2CS1)c1nnn[nH]1: 1.2
- CC(C)(CC[C@H]1C[C@@H]2CCOC[C@@H]2CS1)c1nnn[nH]1: 1.0
- CC(C)(CC[C@H]1C[C@H]2CCOC[C@@H]2CS1)c1nnn[nH]1: 0.0